Tautomeric equilibria (computed, gas phase, 298.15 K, ±1.4 to 3 kJ/mol)

| tautomer A | tautomer B | ΔH (A to B) (kJ/mol) | ΔG (A to B) (kJ/mol) |
| --- | --- | --- | --- |
| O=C1CC(c2ccc([N+](=O)[O-])cc2)=C(O)N1 | O=C1CC(c2ccc([N+](=O)[O-])cc2)C(=O)N1 | -73.8 | -73.1 |
| O=C1NC(O)=CC1c1ccc([N+](=O)[O-])cc1 | O=C1CC(c2ccc([N+](=O)[O-])cc2)C(=O)N1 | -93.1 | -91.7 |
| O=C1CC(c2ccc([N+](=O)[O-])cc2)C(O)=N1 | O=C1CC(c2ccc([N+](=O)[O-])cc2)C(=O)N1 | -65.4 | -66.0 |
| O=[N+]([O-])c1ccc(-c2cc(O)[nH]c2O)cc1 | O=C1CC(c2ccc([N+](=O)[O-])cc2)C(=O)N1 | -125.6 | -122.8 |
| O=C1CC(c2cccs2)C(O)=N1 | O=C1CC(c2cccs2)C(=O)N1 | -66.2 | -66.5 |
| O=C1NC(O)=CC1c1cccs1 | O=C1CC(c2cccs2)C(=O)N1 | -96.1 | -94.2 |
| Oc1cc(-c2cccs2)c(O)[nH]1 | O=C1CC(c2cccs2)C(=O)N1 | -127.7 | -124.2 |
| O=C1CC(c2cccs2)=C(O)N1 | O=C1CC(c2cccs2)C(=O)N1 | -69.2 | -67.8 |
| Oc1ccc(O)[nH]1 | O=C1CCC(=O)N1 | -157.0 | -154.0 |
| O=C1CC=C(O)N1 | O=C1CCC(=O)N1 | -101.6 | -99.8 |
| O=C1CCC(O)=N1 | O=C1CCC(=O)N1 | -66.9 | -66.3 |
| OC1=CCC(O)=N1 | O=C1CCC(=O)N1 | -137.3 | -137.8 |
| OC1=C(Br)C(=S)C(O)N1 | O=C1NC(=O)C(Br)C1S | -120.2 | -120.0 |
| OC1=NC(O)=C(S)C1Br | O=C1NC(=O)C(Br)C1S | -111.7 | -111.7 |
| Oc1[nH]c(O)c(Br)c1S | O=C1NC(=O)C(Br)C1S | -119.0 | -116.0 |
| O=C1NC(O)C(=S)C1Br | O=C1NC(=O)C(Br)C1S | -97.4 | -97.5 |
| O=C(O)C1=C(O)N=C(O)C1CCl | O=C1NC(=O)C(C(=O)O)C1CCl | -88.1 | -88.3 |
| O=C(O)c1c(O)[nH]c(O)c1CCl | O=C1NC(=O)C(C(=O)O)C1CCl | -89.0 | -87.5 |
| O=C(O)C1C(=O)NC(O)=C1CCl | O=C1NC(=O)C(C(=O)O)C1CCl | -89.8 | -88.5 |
| O=C(O)C1C(=O)N=C(O)C1CCl | O=C1NC(=O)C(C(=O)O)C1CCl | -63.6 | -64.0 |
| O=C1N=C(O)C(C(F)(F)F)C1CF | O=C1NC(=O)C(C(F)(F)F)C1CF | -66.1 | -66.4 |
| O=C1NC(O)=C(CF)C1C(F)(F)F | O=C1NC(=O)C(C(F)(F)F)C1CF | -90.5 | -88.3 |
| Oc1[nH]c(O)c(C(F)(F)F)c1CF | O=C1NC(=O)C(C(F)(F)F)C1CF | -126.8 | -123.9 |
| O=C1NC(O)=C(C(F)(F)F)C1CF | O=C1NC(=O)C(C(F)(F)F)C1CF | -81.5 | -80.2 |
| O=C1NC(O)=C(c2ccccc2)C1C(F)(F)F | O=C1NC(=O)C(C(F)(F)F)C1c1ccccc1 | -76.3 | -75.0 |
| Oc1[nH]c(O)c(C(F)(F)F)c1-c1ccccc1 | O=C1NC(=O)C(C(F)(F)F)C1c1ccccc1 | -113.1 | -111.5 |
| OC1=NC(O)=C(c2ccccc2)C1C(F)(F)F | O=C1NC(=O)C(C(F)(F)F)C1c1ccccc1 | -117.5 | -118.1 |
| O=C1N=C(O)C(C(F)(F)F)C1c1ccccc1 | O=C1NC(=O)C(C(F)(F)F)C1c1ccccc1 | -66.3 | -67.0 |
| O=C1NC(=O)C(C(F)(F)F)C1=C1C=CNC=C1 | O=C1NC(=O)C(C(F)(F)F)C1c1ccncc1 | -27.8 | -28.6 |
| OC1=NC(O)=C(C(F)(F)F)C1c1ccncc1 | O=C1NC(=O)C(C(F)(F)F)C1c1ccncc1 | -120.7 | -120.4 |
| O=C1N=C(O)C(C(F)(F)F)C1c1ccncc1 | O=C1NC(=O)C(C(F)(F)F)C1c1ccncc1 | -65.2 | -65.6 |
| O=C1NC(O)=C(C(F)(F)F)C1=C1C=CNC=C1 | O=C1NC(=O)C(C(F)(F)F)C1c1ccncc1 | -98.5 | -99.1 |